Relaxed molecules: calculated positions (Å); atoms in no particular order

24
C9H10O4S
S 1.682 -0.288 -2.988
H 2.795 0.362 -1.026
C -0.859 0.054 -0.986
H 1.492 -2.048 0.267
C 0.205 -0.831 -0.931
O 0.999 0.956 -3.095
H 0.400 -1.325 2.407
H -3.111 1.484 3.731
H -3.605 0.908 2.122
H -2.284 1.139 0.170
C 0.674 -1.343 0.273
C -1.620 0.356 2.731
C 3.103 -0.063 -1.977
C -1.456 0.446 0.205
O 2.025 -1.043 -4.135
O 0.808 -1.296 -2.100
O -1.186 -0.084 3.776
H -2.488 2.260 2.257
H 3.750 0.630 -2.509
C -1.001 -0.046 1.429
H 3.590 -1.024 -1.848
C -2.782 1.314 2.710
H -1.198 0.430 -1.939
C 0.065 -0.947 1.452

SMILES: CC(=O)c1ccc(OS(C)(=O)=O)cc1

---

12
C6H4N2
C 0.723 -1.809 -1.057
C -0.705 -0.370 0.358
H -0.804 -1.232 1.016
N 0.919 1.445 -2.137
C 0.804 0.582 -1.377
H -1.522 -0.406 -0.361
N 0.761 -2.860 -1.534
C -0.752 1.898 1.747
C -0.753 0.867 1.128
H 1.456 -0.428 0.321
C 0.637 -0.499 -0.398
H -0.763 2.810 2.292

SMILES: C#CCC(C#N)C#N

---

32
C16H15F
H 4.293 -1.817 2.516
C -3.081 -0.625 -2.713
H -4.002 -0.418 -3.237
H -2.510 2.147 1.161
H 4.566 -0.805 0.273
C 0.344 1.156 0.383
H 0.637 1.488 -0.616
C -1.623 2.022 0.544
C 3.653 -0.651 0.830
C -0.694 -1.203 -1.405
C -1.510 -0.179 -0.918
C -1.102 0.589 0.301
C -2.700 0.100 -1.586
H 2.191 -1.454 3.775
H -1.284 -0.010 1.198
H 0.237 -1.430 -0.899
C 2.319 -1.014 2.796
H -0.239 2.158 2.235
H -0.430 -2.728 -2.916
C 1.441 0.332 0.981
C -0.249 2.355 1.164
C 2.629 0.117 0.284
H 0.180 3.336 0.973
C -2.247 -1.630 -3.161
H 0.388 -0.094 2.807
H 2.752 0.556 -0.698
H -3.343 0.892 -1.226
F -2.602 -2.334 -4.251
C -1.054 -1.936 -2.529
H -1.762 2.547 -0.401
C 3.500 -1.219 2.088
C 1.301 -0.244 2.246

SMILES: Fc1ccc([C@@H]2CC[C@H]2c2ccccc2)cc1

---

22
C9H9F3O
H -1.884 -0.084 -3.962
C -2.423 -0.531 -1.969
C 0.891 -0.119 -0.055
F -0.726 -1.751 1.733
C -1.369 -0.833 0.995
H -3.665 -0.491 -3.678
H 2.335 2.208 2.752
H 4.047 2.259 2.057
C -2.673 -0.360 -3.274
H 1.580 -0.976 1.741
H -0.342 -0.055 -2.204
F -2.564 -1.352 0.707
C -1.079 -0.344 -1.461
F -1.591 0.222 1.798
C 2.801 0.730 1.322
C 1.477 0.035 1.335
H 0.773 0.553 1.986
O 1.582 0.026 -1.041
H 3.551 0.334 0.651
C -0.573 -0.453 -0.217
C 3.075 1.787 2.084
H -3.223 -0.805 -1.300

SMILES: C=C/C=C(/C(=O)CC=C)C(F)(F)F

---

17
C6H8N2O
H 0.274 -0.029 2.704
N -2.920 0.359 0.338
C -2.029 0.033 -0.324
H 1.152 0.004 -1.554
H 2.139 1.672 0.901
H 0.358 1.377 -0.779
C 0.453 0.556 1.815
H 1.095 -1.225 0.679
C -0.877 -0.312 -1.120
H -0.227 1.384 1.676
H -2.141 -2.194 -3.042
C 0.450 0.288 -0.770
O -2.237 -1.614 -2.284
H 2.657 0.260 1.925
C 0.935 -0.158 0.586
N -0.953 -1.131 -2.104
C 1.872 0.728 1.352

SMILES: N#C/C(CC1CC1)=N\O

---

22
C6H11ClO4
O 2.668 0.749 2.461
H -1.161 0.955 1.409
C -0.706 0.027 1.068
O 0.222 -0.981 -0.838
H -2.039 -0.140 -2.122
H -2.308 -1.323 -0.815
O 1.527 1.899 0.932
Cl -3.350 0.740 -0.403
C 1.617 0.926 1.646
C 0.638 -0.204 1.746
H -0.368 -1.602 -2.739
C 0.463 -1.109 -2.232
H 1.130 -1.083 1.329
H 0.643 -0.137 -2.686
H 0.491 -0.405 2.807
C -2.053 -0.293 -1.048
O -0.323 1.277 -0.999
H 0.351 1.669 -0.422
H -1.365 -0.783 1.379
H 3.256 1.502 2.318
C -0.684 0.047 -0.464
H 1.349 -1.729 -2.331

SMILES: CO[C@@](O)(CCl)CCC(=O)O